Computed enthalpies of isomers (gas phase, 298.15 K)

**C10H15N5O2S (±3 kJ/mol)**

| isomer | ΔH relative to the lowest isomer listed (kJ/mol) |
| --- | --- |
| C=C[C@@]1(NC(=O)Nc2nsc(N)n2)CCCOC1 | 0 |
| O=C(N[C@@H]1CNSC1)N[C@H]1NCCc2ocnc21 | 63 |
| CN(C(=O)Nc1nncs1)[C@@H]1CCN[C@@H](C=O)C1 | 100 |
| NC(=O)n1ccnc1C[C@@H]1NCC[C@H]1/C(S)=N/O | 109 |
| O=C(O)[C@@H]1CCCCCC[C@H]1/N=N/c1nnsn1 | 219 |
| CO[C@@H]1CSC[C@H](C#N)C[C@@H](Oc2nn[nH]n2)C1 | 273 |

**C10H14N4O4 (±1.2 kJ/mol)**

| isomer | ΔH relative to the lowest isomer listed (kJ/mol) |
| --- | --- |
| COc1cc(OC[C@@H]2CCN[C@H]2[N+](=O)[O-])ncn1 | 0 |
| COc1cc(OC[C@@H]2CCN[C@@H]2[N+](=O)[O-])ncn1 | 3 |

**C3H3N3O2 (±0.8 kJ/mol)**

| isomer | ΔH relative to the lowest isomer listed (kJ/mol) |
| --- | --- |
| O/N=C/c1nnco1 | 0 |
| O/N=C\c1nnco1 | 4 |

**C9H15NS (±0.9 kJ/mol)**

| isomer | ΔH relative to the lowest isomer listed (kJ/mol) |
| --- | --- |
| C=CC/C=C\N[C@@H](C=C)SC | 0 |
| C=CC/C=C/N[C@@H](C=C)SC | 3 |

**C9H14F3OP (±1 kJ/mol)**

| isomer | ΔH relative to the lowest isomer listed (kJ/mol) |
| --- | --- |
| C=C[C@@H](OC/C=C/P(C)C)C(F)(F)F | 0 |
| C=C[C@@H](OC/C=C\P(C)C)C(F)(F)F | 3 |

**C9H16O3 (±0.9 kJ/mol)**

| isomer | ΔH relative to the lowest isomer listed (kJ/mol) |
| --- | --- |
| COC(=O)[C@@H]1CCCC[C@H]1OC | 0 |
| COC(=O)[C@@H]1CCCC[C@@H]1OC | 3 |

**C10H11NO3 (±3 kJ/mol)**

| isomer | ΔH relative to the lowest isomer listed (kJ/mol) |
| --- | --- |
| Cc1ccc(CC(=O)O/N=C\O)cc1 | 0 |
| O=C(CCO)O/N=C/c1ccccc1 | 27 |
| O=C(Cc1ccccc1)O/N=C/CO | 52 |

**C6H11NO2 (±0.8 kJ/mol)**

| isomer | ΔH relative to the lowest isomer listed (kJ/mol) |
| --- | --- |
| CC(=O)CC/N=C/CO | 0 |
| CC(=O)CC/N=C\CO | 21 |